**Effects of one substituent, calculated (isolated molecules, 298.15 K, machine-learned potential, ±0.5 kcal/mol)**

Bond dissociation enthalpy:

substituent	molecule	product	bond dissociation enthalpy (kcal/mol)
dimethylamino	COC(O)C(=O)OCN(C)C	COC([O])C(=O)OCN(C)C + [H]	107.2
cyclopropyl	COC(O)C(=O)OCC1CC1	COC([O])C(=O)OCC1CC1 + [H]	108.4
isopropyl	COC(O)C(=O)OCC(C)C	COC([O])C(=O)OCC(C)C + [H]	108.6
methyl	CCOC(=O)C(O)OC	CCOC(=O)C([O])OC + [H]	108.7
acetamido	COC(O)C(=O)OCNC(C)=O	COC([O])C(=O)OCNC(C)=O + [H]	108.9
ethynyl	C#CCOC(=O)C(O)OC	C#CCOC(=O)C([O])OC + [H]	108.9
methoxycarbonyl	COC(=O)COC(=O)C(O)OC	COC(=O)COC(=O)C([O])OC + [H]	108.9
methylthio	COC(O)C(=O)OCSC	COC([O])C(=O)OCSC + [H]	109.0
benzyl	COC(O)C(=O)OCCc1ccccc1	COC([O])C(=O)OCCc1ccccc1 + [H]	109.1
chloro	COC(O)C(=O)OCCl	COC([O])C(=O)OCCl + [H]	109.1
trifluoromethyl	COC(O)C(=O)OCC(F)(F)F	COC([O])C(=O)OCC(F)(F)F + [H]	109.4
cyano	COC(O)C(=O)OCC#N	COC([O])C(=O)OCC#N + [H]	109.4
hydroxymethyl	COC(O)C(=O)OCCO	COC([O])C(=O)OCCO + [H]	109.6
carboxy	COC(O)C(=O)OCC(=O)O	COC([O])C(=O)OCC(=O)O + [H]	109.6
bromo	COC(O)C(=O)OCBr	COC([O])C(=O)OCBr + [H]	109.6
acetoxy	COC(O)C(=O)OCOC(C)=O	COC([O])C(=O)OCOC(C)=O + [H]	109.9
methoxy	COCOC(=O)C(O)OC	COCOC(=O)C([O])OC + [H]	110.4
ethyl	CCCOC(=O)C(O)OC	CCCOC(=O)C([O])OC + [H]	110.5
hydroxy	COC(O)C(=O)OCO	COC([O])C(=O)OCO + [H]	110.7
carbamoyl	COC(O)C(=O)OCC(N)=O	COC([O])C(=O)OCC(N)=O + [H]	111.1

substituent	molecule	product	bond dissociation enthalpy (kcal/mol)
trimethylsilyl	C[Si](C)(C)c1ccnc(O)c1	C[Si](C)(C)c1c[c]ncc1 + [OH]	114.6
silyl	Oc1cc([SiH3])ccn1	[OH] + [SiH3]c1c[c]ncc1	114.7
dimethylphosphino	CP(C)c1ccnc(O)c1	CP(C)c1c[c]ncc1 + [OH]	114.8
dihydroxyboryl	OB(O)c1ccnc(O)c1	OB(O)c1c[c]ncc1 + [OH]	114.9
benzyl	Oc1cc(Cc2ccccc2)ccn1	[OH] + [c]1cc(Cc2ccccc2)ccn1	115.0
4-aminophenyl	Nc1ccc(-c2ccnc(O)c2)cc1	Nc1ccc(-c2c[c]ncc2)cc1 + [OH]	115.0
allyl	C=CCc1ccnc(O)c1	C=CCc1c[c]ncc1 + [OH]	115.1
methoxymethyl	COCc1ccnc(O)c1	COCc1c[c]ncc1 + [OH]	115.1
isopropenyl	C=C(C)c1ccnc(O)c1	C=C(C)c1c[c]ncc1 + [OH]	115.2
4-fluorophenyl	Oc1cc(-c2ccc(F)cc2)ccn1	[OH] + Fc1ccc(-c2c[c]ncc2)cc1	115.2
2-thienyl	Oc1cc(-c2cccs2)ccn1	[OH] + [c]1cc(-c2cccs2)ccn1	115.2
vinyl	C=Cc1ccnc(O)c1	C=Cc1c[c]ncc1 + [OH]	115.2
chloromethyl	Oc1cc(CCl)ccn1	[OH] + ClCc1c[c]ncc1	115.3
acetamido	CC(=O)Nc1ccnc(O)c1	CC(=O)Nc1c[c]ncc1 + [OH]	115.3
fluoromethyl	Oc1cc(CF)ccn1	[OH] + FCc1c[c]ncc1	115.3
hydroxy	Oc1ccnc(O)c1	Oc1c[c]ncc1 + [OH]	115.3
amino	Nc1ccnc(O)c1	Nc1c[c]ncc1 + [OH]	115.3
formyl	O=Cc1ccnc(O)c1	O=Cc1c[c]ncc1 + [OH]	115.3
cyanomethyl	N#CCc1ccnc(O)c1	N#CCc1c[c]ncc1 + [OH]	115.5
cyano	N#Cc1ccnc(O)c1	N#Cc1c[c]ncc1 + [OH]	115.6

Proton affinity:

substituent	molecule	product	proton affinity (kcal/mol)
H	O=C(O)NC(=O)O	O=C(O)NC(O)=[OH+]	196.1
propargyl	C#CCN(C(=O)O)C(=O)O	C#CCN(C(=O)O)C(O)=[OH+]	200.3
2-furyl	O=C(O)N(C(=O)O)c1ccco1	O=C(O)N(C(O)=[OH+])c1ccco1	201.0
dimethylamino	CN(C)N(C(=O)O)C(=O)O	CN(C)N(C(=O)O)C(O)=[OH+]	202.0
ethyl	CCN(C(=O)O)C(=O)O	CCN(C(=O)O)C(O)=[OH+]	202.6
tert-butyl	CC(C)(C)N(C(=O)O)C(=O)O	CC(C)(C)N(C(=O)O)C(O)=[OH+]	205.5